**Calculated reaction thermochemistry (gas phase, 298.15 K, ±0.6 kcal/mol)**

reaction: type; ΔH (kcal/mol); Gibbs energy of reaction (kcal/mol)
- CC(=O)CCPC=O + chlorine, ClCl → CC(=O)CC(Cl)PC=O + hydrogen chloride, Cl: chlorination of a saturated carbon; -25.1; -24.4
- CC(=O)CCPC=O + methane, C → ethane, CC + O=CCCPC=O: exchange of groups with methane; 10.2; 9.9
- CC(=O)CCPC=O + hydroxylamine, NO → CC(=O)CCPC=NO + water, O: oxime formation; -13.6; -12.2
- CC(=O)CCPC=O + methanol, CO → COC(C)(O)CCPC=O: addition of methanol to the carbonyl group; -6.7; 7.4